Calculated geometry (gas phase, Å, at the energy minimum):

27
C14H11FO
H 2.34 -1.81 1.82
H -3.03 1.23 -3.70
H 1.13 0.98 4.77
H 0.27 3.27 -1.92
C -0.11 -0.98 0.92
H -2.99 -0.44 -1.84
C -2.30 1.29 -2.90
C -0.26 -1.48 2.34
H 1.07 -0.69 -0.79
H 3.42 -1.28 -1.00
C -1.37 -0.54 0.25
C 0.73 0.28 4.08
O -2.44 -1.00 0.60
C 0.28 -0.53 3.30
C 3.42 -1.58 0.03
H -1.32 -1.65 2.53
F -1.40 3.22 -3.88
H 4.35 -1.94 0.45
C 2.31 -1.52 0.78
H 0.24 -2.44 2.46
C -0.42 2.45 -1.90
H 0.34 1.58 -0.09
C -2.27 0.36 -1.88
C -1.37 2.32 -2.89
C -1.31 0.45 -0.87
C 1.05 -1.03 0.24
C -0.39 1.49 -0.88
SMILES: C#CC/C(=C\C=C)C(=O)c1ccc(F)cc1